# Acidities (computed, isolated molecules, 298.15 K, from a machine-learned potential, ±0.02 eV)

## NC(S)C(=O)NCO

ion formed: atom | deprotonation enthalpy (eV)
NC([S-])C(=O)NCO: S | 14.588
NC(S)C(=O)[N-]CO: N | 14.954
N[C-](S)C(=O)NCO: C | 15.511
NC(S)C(=O)NC[O-]: O | 15.568

## CC(CN)CCCN

CC(CN)CCC[NH-]: N | 16.782
CC(C[NH-])CCCN: N | 16.801

## CC(C)(C)c1ccccc1CN

CC(C)(C)c1ccccc1C[NH-]: N | 16.820

## Nc1ccc(C(O)C(O)CC2CO2)cc1

Nc1ccc(C([O-])C(O)CC2CO2)cc1: O | 15.417
[NH-]c1ccc(C(O)C(O)CC2CO2)cc1: N | 15.504
Nc1ccc(C(O)C([O-])CC2CO2)cc1: O | 15.511

## CC(=O)OC1CCCCC1C=O

CC(=O)OC1CCCC[C-]1C=O: C | 15.396
[CH2-]C(=O)OC1CCCCC1C=O: C | 15.836